# Bonds broken and formed (calculated, gas phase, 298.15 K, bond dissociation enthalpies in kcal/mol, ±0.5 kcal/mol)

COC(=O)c1cc(Br)on1 + CCl → CBr + COC(=O)c1cc(Cl)on1
Broken: Br-C in COC(=O)c1cc(Br)on1 84.7, C-Cl in CCl 83.6
Formed: Br-C in CBr 70.2, C-Cl in COC(=O)c1cc(Cl)on1 99.7
ΔH = 168.3 - 169.9 = -1.6 kcal/mol

CC(=O)C=CCF + Br → CC(=O)Br + C=CCF
Broken: C-C in CC(=O)C=CCF 96.6, Br-H in Br 87.2
Formed: C-Br in CC(=O)Br 69.3, C-H in C=CCF 111.7
ΔH = 183.8 - 181.0 = 2.8 kcal/mol